## Tautomeric equilibria, computed (isolated molecules, 298.15 K, machine-learned potential, ±2 kJ/mol)

tautomer A: tautomer B | ΔH (A to B) (kJ/mol) | ΔG (A to B) (kJ/mol)
COC(O)=C1CC(N(C)C)CO1: COC(=O)C1CC(N(C)C)CO1 | -102 | -100
C=C(O)OC1COC(C(=O)OC)C1: COC(=O)C1CC(OC(C)=O)CO1 | -112 | -114
C=C(O)OC1COC(=C(O)OC)C1: COC(=O)C1CC(OC(C)=O)CO1 | -220 | -219
COC(O)=C1CC(OC(C)=O)CO1: COC(=O)C1CC(OC(C)=O)CO1 | -110 | -106
COC(O)=C1CC(SC)CO1: COC(=O)C1CC(SC)CO1 | -103 | -101
COC(O)=C1CC(c2ccccc2)CO1: COC(=O)C1CC(c2ccccc2)CO1 | -107 | -103
COC(O)=C1CCOC1: COC(=O)C1CCOC1 | -117 | -114
COC(O)=C1COC(C(=O)OO)C1: COC(=O)C1COC(C(=O)OO)C1 | -117 | -114
COC(=O)C1COC(=C(O)OO)C1: COC(=O)C1COC(C(=O)OO)C1 | -92 | -87
COC(O)=C1COC(=C(O)OO)C1: COC(=O)C1COC(C(=O)OO)C1 | -208 | -199